## Bonds broken and formed (calculated, isolated molecules, 298.15 K, bond dissociation enthalpies in kJ/mol, from a machine-learned potential, ±1.9 kJ/mol)

CN=C(CF)CC1CO1 + F → FCF + CN=CCC1CO1
Broken: C-C in CN=C(CF)CC1CO1 363, F-H in F 570
Formed: C-F in FCF 501, C-H in CN=CCC1CO1 405
ΔH = 933 - 906 = 27 kJ/mol

OCc1cscc1Br + [H][H] → O + Cc1cscc1Br
Broken: O-C in OCc1cscc1Br 343, H-H in [H][H] 435
Formed: O-H in O 496, C-H in Cc1cscc1Br 380
ΔH = 778 - 876 = -98 kJ/mol

NC=CCCN + Cl → NC=CC(Cl)CN + [H][H]
Broken: C-H in NC=CCCN 347, Cl-H in Cl 431
Formed: C-Cl in NC=CC(Cl)CN 286, H-H in [H][H] 435
ΔH = 778 - 721 = 57 kJ/mol

CCCC=NCCl + N → NCl + CCCC=NC
Broken: Cl-C in CCCC=NCCl 303, N-H in N 449
Formed: Cl-N in NCl 256, C-H in CCCC=NC 373
ΔH = 752 - 629 = 123 kJ/mol

COC1CCN(Br)C1 + N → CN + OC1CCN(Br)C1
Broken: C-O in COC1CCN(Br)C1 349, N-H in N 449
Formed: C-N in CN 352, O-H in OC1CCN(Br)C1 443
ΔH = 798 - 795 = 3 kJ/mol